# Calculated enthalpies of homolysis (isolated molecules, 298.15 K, machine-learned potential, ±0.5 kcal/mol)

## C=Cc1ccncc1Cc1ccccc1

bond	radicals formed	enthalpy of homolysis (kcal/mol)
C-C	vinyl radical, [CH]=C + [c]1ccncc1Cc1ccccc1	115.6
C-H	C=Cc1ccncc1Cc1cc[c]cc1 + hydrogen atom, [H]	113.0
C-H	C=Cc1[c]cncc1Cc1ccccc1 + hydrogen atom, [H]	112.6
C-H	C=Cc1ccncc1Cc1[c]cccc1 + hydrogen atom, [H]	112.5
C-H	C=Cc1ccncc1Cc1c[c]ccc1 + hydrogen atom, [H]	112.5
C-H	[CH]=Cc1ccncc1Cc1ccccc1 + hydrogen atom, [H]	111.1
C-H	C=Cc1c[c]ncc1Cc1ccccc1 + hydrogen atom, [H]	107.5
C-H	C=Cc1ccn[c]c1Cc1ccccc1 + hydrogen atom, [H]	107.2
C-H	C=[C]c1ccncc1Cc1ccccc1 + hydrogen atom, [H]	102.1
C-C	[CH2]c1cnccc1C=C + phenyl radical, [c]1ccccc1	91.2
C-C	C=Cc1[c]cncc1 + benzyl radical, [CH2]c1ccccc1	90.7
C-H	C=Cc1ccncc1[CH]c1ccccc1 + hydrogen atom, [H]	84.0

## CC(=O)Oc1cncc(C(C)=O)c1

bond	radicals formed	enthalpy of homolysis (kcal/mol)
C-H	CC(=O)Oc1[c]c(C(C)=O)cnc1 + hydrogen atom, [H]	112.2
C-H	CC(=O)Oc1[c]ncc(C(C)=O)c1 + hydrogen atom, [H]	108.1
C-H	CC(=O)Oc1cn[c]c(C(C)=O)c1 + hydrogen atom, [H]	107.1
C-O	CC([O])=O + CC(=O)c1c[c]cnc1	99.4
C-H	[CH2]C(=O)Oc1cncc(C(C)=O)c1 + hydrogen atom, [H]	98.6
C-C	CC(=O)Oc1c[c]cnc1 + acetyl radical, C[C]=O	97.9
C-H	[CH2]C(=O)c1cncc(OC(C)=O)c1 + hydrogen atom, [H]	96.6
C-C	methyl radical, [CH3] + CC(=O)c1cncc(O[C]=O)c1	94.2
C-C	CC(=O)Oc1cncc([C]=O)c1 + methyl radical, [CH3]	85.9
C-O	acetyl radical, C[C]=O + CC(=O)c1cncc([O])c1	77.9

## COCC(N)CBr

bond	radicals formed	enthalpy of homolysis (kcal/mol)
N-H	COCC([NH])CBr + hydrogen atom, [H]	101.7
C-H	COCC(N)[CH]Br + hydrogen atom, [H]	99.4
C-H	[CH2]OCC(N)CBr + hydrogen atom, [H]	96.8
C-H	CO[CH]C(N)CBr + hydrogen atom, [H]	95.9
C-O	methoxy radical, C[O] + [CH2]C(N)CBr	87.0
C-N	COC[CH]CBr + amino radical, [NH2]	84.9
C-H	COC[C](N)CBr + hydrogen atom, [H]	84.8
C-O	methyl radical, [CH3] + NC(C[O])CBr	84.0
C-C	COC[CH]N + [CH2]Br	83.8
C-C	[CH2]OC + N[CH]CBr	75.0
C-Br	[CH2]C(N)COC + bromine atom, [Br]	71.9

## C=CC(OC=CC(C)C)C1CCC1

bond	radicals formed	enthalpy of homolysis (kcal/mol)
C-H	[CH]=CC(OC=CC(C)C)C1CCC1 + hydrogen atom, [H]	111.5
C-H	C=CC(OC=[C]C(C)C)C1CCC1 + hydrogen atom, [H]	110.0
C-H	C=CC(O[C]=CC(C)C)C1CCC1 + hydrogen atom, [H]	108.8
C-H	C=[C]C(OC=CC(C)C)C1CCC1 + hydrogen atom, [H]	108.7
C-H	[CH2]C(C)C=COC(C=C)C1CCC1 + hydrogen atom, [H]	101.9
C-H	C=CC(OC=CC(C)C)C1[CH]CC1 + hydrogen atom, [H]	100.5
C-H	C=CC(OC=CC(C)C)C1C[CH]C1 + hydrogen atom, [H]	100.2
C-O	C=CC([O])C1CCC1 + [CH]=CC(C)C	100.1
C-C	[CH]=COC(C=C)C1CCC1 + isopropyl radical, C[CH]C	99.7
C-H	C=CC(OC=CC(C)C)[C]1CCC1 + hydrogen atom, [H]	99.0
C-C	vinyl radical, [CH]=C + CC(C)C=CO[CH]C1CCC1	96.8
C-H	C=CC(OC=C[C](C)C)C1CCC1 + hydrogen atom, [H]	83.9
C-H	C=C[C](OC=CC(C)C)C1CCC1 + hydrogen atom, [H]	82.4
C-C	C=C[CH]OC=CC(C)C + [CH]1CCC1	74.3
C-C	C=CC(OC=C[CH]C)C1CCC1 + methyl radical, [CH3]	73.9
C-O	C=C[CH]C1CCC1 + CC(C)C=C[O]	48.9

## NCC1(Br)CCC1

bond	radicals formed	enthalpy of homolysis (kcal/mol)
N-H	[NH]CC1(Br)CCC1 + hydrogen atom, [H]	100.9
C-H	NCC1(Br)C[CH]C1 + hydrogen atom, [H]	100.6
C-H	NCC1(Br)[CH]CC1 + hydrogen atom, [H]	99.1
C-H	N[CH]C1(Br)CCC1 + hydrogen atom, [H]	88.6
C-N	amino radical, [NH2] + [CH2]C1(Br)CCC1	85.5
C-C	[CH2]N + Br[C]1CCC1	83.7
C-Br	NC[C]1CCC1 + bromine atom, [Br]	74.4

## CS(=O)C#CCF

bond	radicals formed	enthalpy of homolysis (kcal/mol)
C-C	[C]#CS(C)=O + [CH2]F	117.6
C-H	[CH2]S(=O)C#CCF + hydrogen atom, [H]	103.2
C-F	[CH2]C#CS(C)=O + fluorine atom, [F]	95.9
C-H	CS(=O)C#C[CH]F + hydrogen atom, [H]	88.2
C-S	C[S]=O + [C]#CCF	81.1
C-S	methyl radical, [CH3] + O=[S]C#CCF	50.8

## COCSCCc1ccccc1

bond	radicals formed	enthalpy of homolysis (kcal/mol)
C-H	COCSCCc1cc[c]cc1 + hydrogen atom, [H]	112.9
C-H	COCSCCc1c[c]ccc1 + hydrogen atom, [H]	112.6
C-H	COCSCCc1[c]cccc1 + hydrogen atom, [H]	112.5
C-C	[CH2]CSCOC + phenyl radical, [c]1ccccc1	102.4
C-H	[CH2]OCSCCc1ccccc1 + hydrogen atom, [H]	97.1
C-H	COCS[CH]Cc1ccccc1 + hydrogen atom, [H]	95.1
C-H	CO[CH]SCCc1ccccc1 + hydrogen atom, [H]	93.0
C-H	COCSC[CH]c1ccccc1 + hydrogen atom, [H]	86.4
C-O	methyl radical, [CH3] + [O]CSCCc1ccccc1	82.7
C-O	methoxy radical, C[O] + [CH2]SCCc1ccccc1	79.8
C-S	COC[S] + [CH2]Cc1ccccc1	75.4
C-S	[CH2]OC + [S]CCc1ccccc1	72.4
C-C	[CH2]SCOC + benzyl radical, [CH2]c1ccccc1	71.6

## CC(C)(CO)S(C)(=O)=O

bond	radicals formed	enthalpy of homolysis (kcal/mol)
O-H	CC(C)(C[O])S(C)(=O)=O + hydrogen atom, [H]	106.3
C-H	[CH2]S(=O)(=O)C(C)(C)CO + hydrogen atom, [H]	104.3
C-H	[CH2]C(C)(CO)S(C)(=O)=O + hydrogen atom, [H]	101.3
C-O	[CH2]C(C)(C)S(C)(=O)=O + hydroxyl radical, [OH]	95.0
C-H	CC(C)([CH]O)S(C)(=O)=O + hydrogen atom, [H]	92.3
C-C	methyl radical, [CH3] + C[C](CO)S(C)(=O)=O	89.1
C-C	C[C](C)S(C)(=O)=O + [CH2]O	85.8
C-S	C[C](C)CO + C[S](=O)=O	72.3
C-S	CC(C)(CO)[S](=O)=O + methyl radical, [CH3]	70.3